Reaction thermochemistry, calculated (isolated molecules, 298.15 K, ±0.03 eV)

reaction: heat of reaction (eV); ΔG (eV)
Cc1sncc1CNN + nitric acid (O[N+](=O)[O-]) = Cc1snc([N+](=O)[O-])c1CNN + water (O): -1.207; -1.124
Cc1sncc1CNN + chlorine (ClCl) = NNCc1cnsc1CCl + hydrogen chloride (Cl): -1.146; -1.109
Cc1sncc1CNN + chlorine (ClCl) = Cc1sncc1C(Cl)NN + hydrogen chloride (Cl): -1.474; -1.438
NC1CCC(F)CC1 + chlorine (ClCl) = NC1(Cl)CCC(F)CC1 + hydrogen chloride (Cl): -1.658; -1.613
NC1CCC(F)CC1 + chlorine (ClCl) = NC1CCC(F)CC1Cl + hydrogen chloride (Cl): -1.399; -1.372
OCc1ccc(S)[nH]1 + chlorine (ClCl) = OCc1[nH]c(S)cc1Cl + hydrogen chloride (Cl): -1.188; -1.169
OCc1ccc(S)[nH]1 = O=Cc1ccc(S)[nH]1 + hydrogen ([H][H]): 0.509; 0.152
OCc1ccc(S)[nH]1 + chlorine (ClCl) = OC(Cl)c1ccc(S)[nH]1 + hydrogen chloride (Cl): -1.410; -1.368
OCc1ccc(S)[nH]1 + nitric acid (O[N+](=O)[O-]) = O=[N+]([O-])c1cc(S)[nH]c1CO + water (O): -1.361; -1.266